# Geometry (calculated, isolated molecules, Å, at the energy minimum)

## CC(=O)Nc1ccccc1N(C)[C@@H](Cl)[P@](C)[N@@]1C[C@]1(O)S, C13H19ClN3O2PS

40
CC(=O)Nc1ccccc1N(C)[C@@H](Cl)[P@](C)[N@@]1C[C@]1(O)S C13H19ClN3O2PS
N 0.560 1.285 -0.760
H 0.355 2.200 -2.613
C 3.722 -0.102 -2.182
N -0.010 -1.368 -0.722
C 3.414 -1.455 -2.187
N -1.946 0.548 0.940
C 2.787 0.807 -1.701
C -2.621 -0.262 1.986
H -0.514 2.991 -1.287
H -1.863 2.275 3.482
P -1.178 2.072 1.190
H -0.251 2.953 3.231
O -4.120 1.536 1.400
C 1.562 0.372 -1.209
C 0.485 -3.653 0.130
H -2.463 -1.328 1.896
H 0.732 0.517 1.136
H 0.042 -4.237 0.930
H 1.469 -3.294 0.419
H -0.686 -0.610 -0.668
H -3.248 -1.321 -0.540
C 1.258 -1.002 -1.190
H 3.008 1.865 -1.699
C -0.472 -2.533 -0.178
H 0.593 -4.300 -0.740
H -0.453 1.194 3.370
O -1.662 -2.643 0.087
C 0.494 1.457 0.643
H 4.673 0.247 -2.556
H -4.191 2.164 0.673
C -3.389 0.445 0.952
C 2.189 -1.903 -1.709
C -0.902 2.114 2.995
H -2.674 0.150 2.985
H 1.948 -2.951 -1.779
Cl 1.782 2.630 1.280
H 4.119 -2.171 -2.583
C 0.409 2.490 -1.567
S -4.192 -0.371 -0.429
H 1.234 3.193 -1.427

Rotational constants (GHz): 0.317, 0.206, 0.149

## CC(=O)Nc1ccccc1N(C)[C@@H]1Cc2ncncc2[C@@H]1F, C16H17FN4O

39
CC(=O)Nc1ccccc1N(C)[C@@H]1Cc2ncncc2[C@@H]1F C16H17FN4O
H -2.944 -0.763 -1.388
C -3.768 -0.953 0.588
C 2.341 -0.971 -1.855
H -4.322 -0.964 2.659
H -1.856 0.993 -2.645
C -1.274 1.557 -1.904
C 1.217 2.634 2.900
C -2.514 0.128 2.357
C -0.030 1.784 2.954
H -0.385 -0.897 -2.182
H -2.382 0.382 3.395
H 1.308 0.593 -2.985
C 0.566 -1.372 -0.316
H -1.918 2.312 -1.461
H -0.149 -2.176 -0.163
N -0.446 1.331 1.732
C 0.113 -0.343 -1.367
C -2.830 -0.516 -0.340
C 1.423 0.201 -1.976
H 4.181 -4.079 -0.968
H 0.745 -0.892 0.648
H 1.795 2.481 1.991
C 3.640 -3.176 -1.219
N 4.193 -2.405 -2.158
H 0.924 3.681 2.957
C 3.534 -1.286 -2.476
H -0.457 2.062 -2.417
H 3.979 -0.656 -3.236
C -1.738 0.239 0.066
F 1.911 1.250 -1.194
C -1.576 0.570 1.422
N -0.736 0.711 -0.847
C -3.600 -0.628 1.929
H 0.094 1.574 0.912
H 1.826 2.407 3.769
C 1.863 -1.854 -0.893
N 2.497 -2.972 -0.555
H -4.617 -1.541 0.269
O -0.609 1.552 3.999

Rotational constants (GHz): 0.436, 0.188, 0.170

## CC(=O)Nc1ccccc1N[C@@H]1CN[C@@H]2CCCC[C@@H]2C1, C17H25N3O

46
CC(=O)Nc1ccccc1N[C@@H]1CN[C@@H]2CCCC[C@@H]2C1 C17H25N3O
H 0.042 -0.726 2.066
N -0.906 -1.944 -1.748
C 3.201 3.146 1.127
C 1.366 -0.931 -1.372
C -0.742 -2.826 -0.590
C -0.601 -1.104 1.269
H 2.064 -2.641 -0.331
H 2.044 -1.202 0.668
C 1.719 1.316 -0.371
H -1.375 -1.093 -1.460
O -0.689 4.752 0.568
C -2.541 3.414 -0.130
C 3.805 1.995 0.645
H -0.693 1.766 -0.445
C 1.109 2.477 0.146
C 1.854 3.395 0.881
H 4.850 1.800 0.841
C 3.064 1.087 -0.107
H -1.740 -2.402 2.555
H 3.773 3.859 1.703
C -2.098 -3.258 -0.046
H -3.756 -2.511 1.110
H -1.939 -4.095 0.641
H -0.787 -0.260 0.602
H -3.065 -1.326 0.025
H 3.542 0.199 -0.494
H -2.700 2.593 -0.827
N -0.264 2.613 -0.109
H -3.032 3.171 0.812
H -2.708 -3.622 -0.873
C 0.382 -1.602 -2.331
H -0.227 -3.714 -0.973
C -1.927 -1.603 1.830
C 0.137 -2.207 0.508
H 2.350 -0.923 -1.861
H 0.648 0.871 -2.006
H 0.835 -2.527 -2.697
N 0.897 0.433 -1.125
H 0.356 -3.001 1.232
C 1.476 -1.752 -0.083
H 1.374 4.284 1.252
H -2.991 4.321 -0.521
C -2.810 -2.141 0.710
H -2.435 -0.800 2.368
H 0.218 -0.962 -3.202
C -1.080 3.681 0.145

Rotational constants (GHz): 0.436, 0.224, 0.178

## CC(=O)Nc1ccccc1N[C@@H]1CN[C@H]2CCCC[C@@H]2C1, C17H25N3O

46
CC(=O)Nc1ccccc1N[C@@H]1CN[C@H]2CCCC[C@@H]2C1 C17H25N3O
H -1.031 6.245 0.045
C 1.468 0.704 -0.945
C -1.682 5.387 -0.088
H -2.699 5.648 0.197
H -0.616 -3.023 -2.244
H -0.855 -0.686 -1.211
H -3.000 3.762 1.268
H 2.713 -4.545 -3.213
C -1.121 4.235 0.708
C -2.415 1.208 4.219
H 1.361 -2.411 -0.013
C 0.736 -2.095 -0.861
H -1.526 -0.726 4.495
H 1.062 -1.206 -2.775
H -3.110 3.154 3.633
H 1.413 -3.533 -3.815
C -1.613 0.137 3.850
H -0.296 -0.687 2.391
H 1.164 -0.124 0.995
H 3.324 -2.111 -3.150
H 0.493 -5.240 -2.293
O 0.081 4.022 0.769
C 0.533 0.190 0.150
H -0.640 -3.738 -0.641
H 3.042 -0.565 -0.745
H -1.674 5.115 -1.142
N -0.357 1.268 0.539
H 3.322 -2.824 -1.542
C 0.022 -3.326 -1.406
C -2.499 2.301 3.367
C 1.679 -1.508 -1.917
C -0.229 -1.021 -0.377
C 1.019 -4.378 -1.880
N -2.049 3.442 1.305
H -2.961 1.199 5.150
H -0.903 -1.423 0.382
C -0.911 0.160 2.652
N 2.375 -0.308 -1.465
C 1.977 -3.797 -2.915
H 2.053 1.546 -0.571
C 2.680 -2.550 -2.388
C -1.810 2.330 2.160
H 1.593 -4.738 -1.021
C -0.995 1.248 1.771
H 0.857 1.074 -1.774
H 0.026 2.188 0.348

Rotational constants (GHz): 0.559, 0.155, 0.130

## CC(=O)Nc1ccccc1N[C@@H]1CN[C@H]2CCCC[C@H]2C1, C17H25N3O

46
CC(=O)Nc1ccccc1N[C@@H]1CN[C@H]2CCCC[C@H]2C1 C17H25N3O
C -0.410 -2.991 -0.538
H -0.829 2.403 3.744
C 2.128 3.394 0.149
H 2.944 3.559 -0.541
C -0.225 -4.266 -1.353
C -2.654 3.798 1.328
O -3.155 3.002 3.536
H 1.415 1.694 -0.932
H -0.081 -3.385 -3.309
H 1.087 -1.354 -2.267
H 1.612 -0.407 0.556
C 0.027 2.946 1.900
H -2.056 4.700 1.201
C 1.965 4.233 1.245
C 0.193 2.087 0.797
H -0.805 -3.264 0.455
H 0.745 4.638 2.973
H 2.495 -4.015 -1.804
N -0.728 1.074 0.587
H -2.398 -0.314 -0.935
H 2.622 -1.563 -1.431
C 0.682 -0.969 0.451
C 1.661 -2.038 -1.638
H -0.057 0.239 -1.185
H 1.545 -2.922 0.300
H 2.645 5.053 1.419
H -1.247 0.857 1.427
H -2.062 -1.188 0.572
H 0.337 -4.979 -0.743
C 1.259 2.335 -0.076
C -0.390 -0.098 -0.204
C 1.862 -3.346 -2.396
C -1.653 -0.918 -0.418
C 0.522 -4.023 -2.660
H -2.415 3.125 0.504
C -2.337 3.148 2.648
H 0.669 -4.970 -3.181
N -1.332 -2.086 -1.222
H 0.334 -1.207 1.462
H -3.708 4.048 1.316
H -2.181 -2.584 -1.457
H -1.201 -4.719 -1.545
H 2.386 -3.162 -3.335
N -1.044 2.703 2.806
C 0.906 4.000 2.114
C 0.923 -2.267 -0.319

Rotational constants (GHz): 0.591, 0.158, 0.134

## CC(=O)Nc1ccccc1NC[C@@H]1CCCCS1, C14H20N2OS

38
CC(=O)Nc1ccccc1NC[C@@H]1CCCCS1 C14H20N2OS
O 1.060 -0.158 -4.678
H -2.212 -1.108 0.559
H -0.968 -2.269 -4.524
H -2.911 1.283 0.426
C 1.628 -0.705 -0.457
H -1.832 -1.061 -3.569
C -2.203 1.873 2.374
H -0.654 -0.186 4.712
H -1.356 -0.705 -5.247
H 4.959 0.329 -2.111
H 0.098 0.825 1.032
C 1.700 -0.530 -1.849
H -2.959 2.655 2.457
H -0.176 -1.259 -1.987
H -2.822 0.889 4.187
C -0.844 0.219 3.719
H -0.741 0.593 -0.495
N 0.522 -0.804 -2.556
C -1.064 -1.202 -4.328
H 0.514 -1.595 0.964
C -0.460 0.093 0.436
H -3.640 0.399 1.761
H 2.697 -0.668 1.389
C -1.725 -0.340 1.164
H 4.856 -0.030 0.339
S -1.352 -1.204 2.722
C 2.903 -0.145 -2.440
C -2.700 0.814 1.392
C 3.974 -0.164 -0.271
H -1.304 2.355 1.982
C -1.908 1.305 3.758
C 2.767 -0.525 0.318
H -1.571 2.107 4.418
N 0.371 -1.069 0.109
C 0.278 -0.659 -3.893
C 4.030 0.035 -1.644
H 2.943 -0.003 -3.507
H 0.099 0.615 3.339

Rotational constants (GHz): 0.585, 0.207, 0.171